**Calculated enthalpies of homolysis (isolated molecules, 298.15 K, some bonds left out, from a machine-learned potential, ±0.02 eV)**

COC(=O)C(O)C(N)=O:

bond  radicals formed              enthalpy of homolysis (eV)
C-C   COC(=O)[CH]O + N[C]=O        3.149
C-H   COC(=O)[C](O)C(N)=O + [H]    3.370
C-C   CO[C]=O + NC(=O)[CH]O        3.394
C-O   COC(=O)[CH]C(N)=O + [OH]     3.794
C-O   [CH3] + NC(=O)C(O)C([O])=O   3.889
C-O   C[O] + NC(=O)C(O)[C]=O       4.369
C-H   [CH2]OC(=O)C(O)C(N)=O + [H]  4.374
C-N   COC(=O)C(O)[C]=O + [NH2]     4.457
O-H   COC(=O)C([O])C(N)=O + [H]    4.772
N-H   COC(=O)C(O)C([NH])=O + [H]   5.011

COC(=N)CCC(=O)O:

bond  radicals formed             enthalpy of homolysis (eV)
C-O   [CH3] + N=C([O])CCC(=O)O    3.375
C-C   [CH2]C(=N)OC + [CH2]C(=O)O  3.471
C-C   [CH2]CC(=N)OC + O=[C]O      4.024
C-H   COC(=N)[CH]CC(=O)O + [H]    4.027
C-C   CO[C]=N + [CH2]CC(=O)O      4.089
C-H   COC(=N)C[CH]C(=O)O + [H]    4.102
C-O   C[O] + N=[C]CCC(=O)O        4.240
N-H   COC(=[N])CCC(=O)O + [H]     4.266
C-H   [CH2]OC(=N)CCC(=O)O + [H]   4.296
C-O   COC(=N)CC[C]=O + [OH]       4.757
O-H   COC(=N)CCC([O])=O + [H]     4.787

CC(=O)N1CCCO1:

bond  radicals formed          enthalpy of homolysis (eV)
C-N   C[C]=O + C1C[N]OC1       3.122
C-C   [CH3] + O=[C]N1CCCO1     3.898
C-H   CC(=O)N1[CH]CCO1 + [H]   4.036
C-H   CC(=O)N1CC[CH]O1 + [H]   4.137
C-H   [CH2]C(=O)N1CCCO1 + [H]  4.255
C-H   CC(=O)N1C[CH]CO1 + [H]   4.313

C#Cc1ccn[nH]1:

bond  radicals formed        enthalpy of homolysis (eV)
N-H   C#CC1=CC=N[N]1 + [H]   4.557
C-H   C#Cc1c[c]n[nH]1 + [H]  5.101
C-H   C#Cc1[c]cn[nH]1 + [H]  5.260
C-H   [C]#Cc1ccn[nH]1 + [H]  5.571
C-C   [C]#C + [c]1ccn[nH]1   6.347

C=Cc1cc(N)ccn1:

bond  radicals formed          enthalpy of homolysis (eV)
N-H   C=Cc1cc([NH])ccn1 + [H]  4.156
C-N   C=Cc1c[c]ccn1 + [NH2]    4.599
C-H   C=Cc1cc(N)c[c]n1 + [H]   4.629
C-H   C=[C]c1cc(N)ccn1 + [H]   4.637
C-H   [CH]=Cc1cc(N)ccn1 + [H]  4.828
C-C   [CH]=C + Nc1c[c]ncc1     4.876
C-H   C=Cc1[c]c(N)ccn1 + [H]   4.924
C-H   C=Cc1cc(N)[c]cn1 + [H]   4.955

CS(=O)(=O)COB(O)O:

bond  radicals formed              enthalpy of homolysis (eV)
C-S   C[S](=O)=O + [CH2]OB(O)O     2.947
C-S   [CH3] + O=[S](=O)COB(O)O     3.116
C-H   CS(=O)(=O)[CH]OB(O)O + [H]   4.206
C-O   [CH2]S(C)(=O)=O + [O]B(O)O   4.222
C-H   [CH2]S(=O)(=O)COB(O)O + [H]  4.552
O-H   CS(=O)(=O)COB([O])O + [H]    5.189
B-O   CS(=O)(=O)C[O] + O[B]O       5.985
B-O   CS(=O)(=O)CO[B]O + [OH]      6.509

CC(C=O)C1CO1:

bond  radicals formed         enthalpy of homolysis (eV)
C-C   C[CH]C1CO1 + [CH]=O     3.428
C-C   [CH3] + O=C[CH]C1CO1    3.434
C-C   C[CH]C=O + [CH]1CO1     3.672
C-H   C[C](C=O)C1CO1 + [H]    3.713
C-H   CC([C]=O)C1CO1 + [H]    3.881
C-H   [CH2]C(C=O)C1CO1 + [H]  4.428
C-H   CC(C=O)[C]1CO1 + [H]    4.449
C-H   CC(C=O)C1[CH]O1 + [H]   4.514

OOCCS:

bond  radicals formed  enthalpy of homolysis (eV)
O-O   [OH] + [O]CCS    1.926
C-O   [O]O + [CH2]CS   3.024
C-S   [CH2]COO + [SH]  3.290
O-H   [O]OCCS + [H]    3.732
S-H   OOCC[S] + [H]    3.796
C-H   OOC[CH]S + [H]   4.041